Bonds broken and formed (computed, isolated molecules, 298.15 K, bond dissociation enthalpies in kJ/mol, from a machine-learned potential, ±2 kJ/mol)

CC(C)C1CCC(C(C)C)C1 + chlorine (ClCl) → hydrogen chloride (Cl) + CC(C)C1CC(Cl)C(C(C)C)C1
Broken: H-C in CC(C)C1CCC(C(C)C)C1 403.6, Cl-Cl in chlorine (ClCl) 242.0
Formed: H-Cl in hydrogen chloride (Cl) 431.1, C-Cl in CC(C)C1CC(Cl)C(C(C)C)C1 348.0
ΔH = 645.6 - 779.1 = -133.5 kJ/mol